A distorted molecule: calculated positions (Å) and forces (eV/Å, ±0.009); atoms in the order of the SMILES, hydrogens last

C=CO[C@@H](/C=C/SC)B(O)O

Energy above the relaxed shape: 0.288 eV

atom  x (Å)   y (Å)   z (Å)   Fx (eV/Å)  Fy (eV/Å)  Fz (eV/Å)
C1    1.501   -1.397  3.190   0.188      1.163      -2.229
C2    1.160   -0.667  2.071   -3.426     -2.053     5.838
O3    -0.158  -0.196  2.028   1.313      -0.095     -0.673
C4    -0.441  0.512   0.801   -0.201     0.059      0.017
C5    -0.404  -0.408  -0.379  -0.022     0.009      0.013
C6    0.399   -0.215  -1.429  0.008      -0.002     -0.015
S7    0.509   -1.320  -2.779  0.011      0.002      -0.006
C8    0.973   -0.158  -4.077  -0.013     -0.014     -0.005
B9    -1.869  1.182   1.011   0.007      0.008      -0.027
O10   -2.365  1.965   0.021   -0.019     0.015      -0.010
O11   -2.572  0.973   2.151   -0.016     0.013      -0.016
H12   0.824   -1.631  3.997   -0.100     0.141      -0.188
H13   2.516   -1.751  3.235   0.080      -0.100     0.142
H14   1.768   -0.453  1.310   2.175      0.833      -2.862
H15   0.310   1.300   0.664   -0.016     0.019      -0.014
H16   -1.075  -1.259  -0.357  0.010      0.006      -0.003
H17   1.068   0.640   -1.463  -0.006     -0.004     -0.003
H18   0.171   0.549   -4.269  -0.002     0.003      -0.002
H19   1.884   0.370   -3.807  0.010      0.003      -0.001
H20   1.157   -0.747  -4.973  0.000      0.008      0.013
H21   -3.229  2.321   0.242   0.000      0.002      0.005
H22   -2.071  0.411   2.748   0.018      -0.016     0.020